**Computed enthalpies of isomers (gas phase, 298.15 K)**

C9H19NO3S (±0.03 eV)

isomer: relative enthalpy (eV)
CO[C@H]1CCNCCC[C@H]1S(C)(=O)=O: 1.521
CC(C)(C)N1CCO[C@H](S(C)(=O)=O)C1: 1.336
CCO[C@H]1C[C@](NC)(OCC)S[C@@H]1O: 1.247
CO/C(CS(C)(=O)=O)=N/CC(C)(C)C: 0.995
CC(C)(C)[C@H]1CN(S(C)(=O)=O)CCO1: 0.759
CN(CS(C)(=O)=O)C(=O)CC(C)(C)C: 0.260
CN(CC(C)(C)C)C(=O)CS(C)(=O)=O: 0.217
CC(C)([C@H]1CCCC[C@H]1O)S(N)(=O)=O: 0.000

C8H14N2O (±0.009 eV)

C=CCC/C(=N/C)NC(C)=O: 0.036
C=CCC/C(=N\C)NC(C)=O: 0.000

C9H14O (±0.009 eV)

C=C(C)[C@H]1C[C@H]1/C=C\OC: 0.048
C=C(C)[C@H]1C[C@@H]1/C=C\OC: 0.044
C=C(C)[C@H]1C[C@@H]1/C=C/OC: 0.030
C=C(C)[C@H]1C[C@H]1/C=C/OC: 0.000

C6H12FP (±0.008 eV)

CP(C)[C@H]1CC[C@H]1F: 0.012
CP(C)[C@H]1CC[C@@H]1F: 0.000

C14H20O2S (±0.012 eV)

CS(=O)(=O)[C@@H]1CC[C@H](Cc2ccccc2)CC1: 0.057
CS(=O)(=O)[C@@H]1CC[C@@H](Cc2ccccc2)CC1: 0.000

C11H10F3NO (±0.011 eV)

O=C1[C@@H](C(F)(F)F)CC[C@H]1c1ccncc1: 0.009
O=C1[C@H](c2ccncc2)CC[C@H]1C(F)(F)F: 0.000